# Electron affinities of radicals, calculated (isolated molecules, 298.15 K, from a machine-learned potential, ±0.02 eV)

radical: anion; electron affinity (eV)
C#CCOC(=O)[C](O)C(C)(C)C: C#CCOC(=O)[C-](O)C(C)(C)C; 1.411
CS(=O)[C](F)c1ccccc1: CS(=O)[C-](F)c1ccccc1; 1.907
C#CC(Br)CC[CH]C(=O)O: C#CC(Br)CC[CH-]C(=O)O; 2.095
[CH2]S(=O)C(F)c1ccccc1: [CH2-]S(=O)C(F)c1ccccc1; 2.134
COc1cc([NH])ccn1: COc1cc([NH-])ccn1; 2.260
O=C(O)[CH]C1CCC(C(F)F)C1=O: O=C(O)[CH-]C1CCC(C(F)F)C1=O; 2.293
C#CCOC(=O)C([O])C(C)(C)C: C#CCOC(=O)C([O-])C(C)(C)C; 2.529
O=C(O)C[C]1CCC(C(F)F)C1=O: O=C(O)C[C-]1CCC(C(F)F)C1=O; 2.953
O=C(O)CC1CC[C](C(F)F)C1=O: O=C(O)CC1CC[C-](C(F)F)C1=O; 3.383
[C]#CCOC(=O)C(O)C(C)(C)C: [C-]#CCOC(=O)C(O)C(C)(C)C; 3.555
[C]#CC(Br)CCCC(=O)O: [C-]#CC(Br)CCCC(=O)O; 3.565
C#CC(Br)CCCC([O])=O: C#CC(Br)CCCC(=O)[O-]; 3.717
[O]C(=O)CC1CCC(C(F)F)C1=O: O=C([O-])CC1CCC(C(F)F)C1=O; 3.964